Bonds broken and formed, computed (gas phase, 298.15 K, bond dissociation enthalpies in kJ/mol, ±1.8 kJ/mol):

CC#CC(C)O + O -> CO + C#CC(C)O; broken C-C in CC#CC(C)O 525.9, O-H in O 496.4; formed C-O in CO 384.1, C-H in C#CC(C)O 557.3; ΔH 1022.3 - 941.4 = 80.9 kJ/mol